Bond lengths and angles (computed, isolated molecules, atoms numbered as in the SMILES, hydrogens last)

**CC/N=C\C=C\[C@@H]1CO1**

| bond | length (Å) |
| --- | --- |
| C1-C2 | 1.522 |
| C2-N3 | 1.456 |
| N3=C4 | 1.276 |
| C4-C5 | 1.464 |
| C5=C6 | 1.340 |
| C6-C7 | 1.469 |
| C7-C8 | 1.467 |
| C8-O9 | 1.424 |
| O9-C7 | 1.435 |

| angle | value (degrees) |
| --- | --- |
| C1-C2-N3 | 110.0 |
| C2-N3-C4 | 119.4 |
| N3-C4-C5 | 128.9 |
| C4-C5-C6 | 120.9 |
| C5-C6-C7 | 123.5 |
| C6-C7-C8 | 120.8 |
| C6-C7-O9 | 115.8 |
| C8-C7-O9 | 58.8 |
| C7-C8-O9 | 59.5 |
| C8-O9-C7 | 61.7 |

**CC/N=C/C=C/CN**

| bond | length (Å) |
| --- | --- |
| C1-C2 | 1.520 |
| C2-N3 | 1.451 |
| N3=C4 | 1.273 |
| C4-C5 | 1.456 |
| C5=C6 | 1.337 |
| C6-C7 | 1.502 |
| C7-N8 | 1.452 |

| angle | value (degrees) |
| --- | --- |
| C1-C2-N3 | 110.1 |
| C2-N3-C4 | 117.1 |
| N3-C4-C5 | 121.6 |
| C4-C5-C6 | 122.2 |
| C5-C6-C7 | 125.8 |
| C6-C7-N8 | 117.7 |